# Enthalpies of isomers, calculated (gas phase, 298.15 K)

## C13H24N2O (±1.1 kJ/mol)

{"isomer": "NC(=O)[C@@H]1CC[C@@H]2CCCCCC[C@H]2NC1", "delta_h_relative_to_the_lowest_isomer_listed_kj_per_mol": 0.0}
{"isomer": "NC(=O)[C@@H]1CC[C@H]2CCCCCC[C@@H]2NC1", "delta_h_relative_to_the_lowest_isomer_listed_kj_per_mol": 1.4}
{"isomer": "NC(=O)[C@@H]1CC[C@H]2CCCCCC[C@H]2NC1", "delta_h_relative_to_the_lowest_isomer_listed_kj_per_mol": 5.1}
{"isomer": "NC(=O)[C@@H]1CC[C@@H]2CCCCCC[C@@H]2NC1", "delta_h_relative_to_the_lowest_isomer_listed_kj_per_mol": 8.1}

## C8H10 (±1.5 kJ/mol)

{"isomer": "C=C/C=C\\C(=C)C=C", "delta_h_relative_to_the_lowest_isomer_listed_kj_per_mol": 0.0}
{"isomer": "C=C(C#CC)/C=C/C", "delta_h_relative_to_the_lowest_isomer_listed_kj_per_mol": 31.4}
{"isomer": "C#CC/C=C/C(=C)C", "delta_h_relative_to_the_lowest_isomer_listed_kj_per_mol": 54.9}
{"isomer": "C#CC#CCC(C)C", "delta_h_relative_to_the_lowest_isomer_listed_kj_per_mol": 98.0}
{"isomer": "C=CCC#CC1CC1", "delta_h_relative_to_the_lowest_isomer_listed_kj_per_mol": 102.6}
{"isomer": "CC#CCC#CCC", "delta_h_relative_to_the_lowest_isomer_listed_kj_per_mol": 113.7}
{"isomer": "C#CCC(C)(C)C#C", "delta_h_relative_to_the_lowest_isomer_listed_kj_per_mol": 116.8}
{"isomer": "C#CCC[C@@H](C)C#C", "delta_h_relative_to_the_lowest_isomer_listed_kj_per_mol": 125.2}

## C14H12N4OS2 (±4 kJ/mol)

{"isomer": "C#Cc1c(SC)c(SC)nc2nc3ncoc3c(NC)c12", "delta_h_relative_to_the_lowest_isomer_listed_kj_per_mol": 0.0}
{"isomer": "O/N=C(\\CNc1cccc2cccc(S)c12)c1nncs1", "delta_h_relative_to_the_lowest_isomer_listed_kj_per_mol": 23.2}

## C11H10F2O3 (±1.1 kJ/mol)

{"isomer": "O=C1OC[C@@H](C(F)F)[C@@H]1Oc1ccccc1", "delta_h_relative_to_the_lowest_isomer_listed_kj_per_mol": 0.0}
{"isomer": "O=C1OC[C@@H](C(F)F)[C@H]1Oc1ccccc1", "delta_h_relative_to_the_lowest_isomer_listed_kj_per_mol": 1.9}

## C4H8FN (±1.2 kJ/mol)

{"isomer": "C=CC[C@@H](N)F", "delta_h_relative_to_the_lowest_isomer_listed_kj_per_mol": 0.0}
{"isomer": "CC/C=N/CF", "delta_h_relative_to_the_lowest_isomer_listed_kj_per_mol": 14.2}
{"isomer": "C/N=C(\\C)CF", "delta_h_relative_to_the_lowest_isomer_listed_kj_per_mol": 32.7}
{"isomer": "C/N=C/CCF", "delta_h_relative_to_the_lowest_isomer_listed_kj_per_mol": 37.8}
{"isomer": "CC/N=C/CF", "delta_h_relative_to_the_lowest_isomer_listed_kj_per_mol": 39.0}
{"isomer": "C=CCNCF", "delta_h_relative_to_the_lowest_isomer_listed_kj_per_mol": 45.4}

## C13H14F3N3O2 (±1.3 kJ/mol)

{"isomer": "O=C(N[C@@]12CCC[C@@H]1C[C@@H]2OC(F)(F)F)c1ccnnc1", "delta_h_relative_to_the_lowest_isomer_listed_kj_per_mol": 0.0}
{"isomer": "O=C(N[C@@]12CCC[C@@H]1C[C@H]2OC(F)(F)F)c1ccnnc1", "delta_h_relative_to_the_lowest_isomer_listed_kj_per_mol": 8.0}
{"isomer": "O=C(N[C@@]12CCC[C@H]1C[C@H]2OC(F)(F)F)c1ccnnc1", "delta_h_relative_to_the_lowest_isomer_listed_kj_per_mol": 109.8}

## C8H14N2 (±0.8 kJ/mol)

{"isomer": "CN(C)[C@@H]1CCC[C@H]1C#N", "delta_h_relative_to_the_lowest_isomer_listed_kj_per_mol": 0.0}
{"isomer": "CN(C)[C@@H]1CCC[C@@H]1C#N", "delta_h_relative_to_the_lowest_isomer_listed_kj_per_mol": 4.0}

## C13H16O (±1 kJ/mol)

{"isomer": "CCC/C=C/C(=O)Cc1ccccc1", "delta_h_relative_to_the_lowest_isomer_listed_kj_per_mol": 0.0}
{"isomer": "CCC/C=C\\C(=O)Cc1ccccc1", "delta_h_relative_to_the_lowest_isomer_listed_kj_per_mol": 10.2}